Calculated geometry (gas phase, Å, at the energy minimum)

29
C11H13NO4
C -2.0667 1.2452 -1.7407
H -2.0162 3.7185 0.0356
H -2.6595 0.4476 -2.1682
C 1.2637 -0.7414 1.3801
O 1.1878 -4.6672 2.5365
H 1.4964 -2.3193 2.8374
C 1.2498 -2.0564 1.8210
H -1.8130 0.1964 0.1487
C 0.5955 -2.7742 -0.4026
C 0.9499 -0.4208 0.0570
C 0.9134 -3.0520 0.9164
N 0.9016 -4.4481 1.3688
C 0.6173 -1.4508 -0.8229
H 1.8370 1.5158 -0.0149
C 0.9435 1.0146 -0.3918
H 0.9854 1.0550 -1.4827
H -0.2975 1.7915 1.1863
H -1.5557 1.8860 -2.4475
C -1.5529 1.1076 -0.3779
H 0.3752 -1.2164 -1.8509
O -2.6945 1.9359 -0.6525
H 0.7777 3.6384 -0.0682
H 0.3429 -3.5806 -1.0725
C -0.2893 1.7918 0.0926
O 0.6066 -5.3060 0.5499
H -0.2728 3.3204 -1.4403
H 1.5295 0.0470 2.0719
O -1.1547 4.0727 0.2805
C -0.2004 3.2488 -0.3489
SMILES: O=[N+]([O-])c1ccc(C[C@@H](CO)[C@@H]2CO2)cc1

29
C11H13NO4
H 0.9841 -0.6098 -3.8492
H -1.2322 1.1570 -1.1844
H -0.2400 2.1780 0.8623
C 0.5524 -2.0984 1.9537
N -1.1223 -3.5748 2.9807
H -2.7787 -1.5974 2.3659
C -0.0975 0.0601 1.0603
H 1.9035 -0.7116 1.0419
O -2.2929 -3.7403 3.2913
C 0.5417 0.2570 -1.8750
H -2.1832 0.5407 1.2424
O 1.4152 3.1911 -1.5794
C -1.7651 -1.3869 2.0638
H 1.9750 2.4792 -1.9107
C 0.2548 1.3433 0.3618
O -0.2263 -4.3803 3.1861
O 1.8970 0.5174 -2.2955
C 0.8842 0.3134 -3.2943
C -0.7675 -2.3179 2.3116
H -0.5369 3.4692 -1.1761
H -0.2393 2.7695 -2.7594
C -1.4180 -0.2001 1.4354
H 0.6431 1.1911 -3.8781
H 1.2968 -2.8485 2.1691
H 1.3269 1.5240 0.4304
H 0.4249 -0.7332 -1.4477
C 0.0802 2.7491 -1.7125
C -0.1573 1.3615 -1.1206
C 0.8773 -0.9024 1.3264
SMILES: O=[N+]([O-])c1ccc(C[C@@H](CO)[C@H]2CO2)cc1

27
C10H12FNO3
H 1.5601 1.0694 -0.5793
H 2.0791 1.8468 2.0637
C 0.2531 -0.5545 1.3607
O -3.5036 -0.5994 -3.8131
C 2.6520 -0.8554 2.0562
H -2.1826 -1.9647 -2.3716
H 1.9000 -1.1904 0.1298
C -0.6939 -0.3172 0.2178
C 2.0775 0.9150 0.3654
H -0.6804 -2.3651 -0.4284
O 1.6771 1.9847 1.2024
H -0.9034 1.7816 0.5980
H 0.0744 -1.5467 1.7799
N -3.2518 0.3531 -3.0891
C -2.0370 1.1880 -1.1218
C -1.8931 -1.1617 -1.7126
C 1.7229 -0.4612 0.9292
C -2.3691 0.1199 -1.9402
H -2.4305 2.1687 -1.3377
H 3.1533 0.9567 0.1653
F 2.5851 0.0831 3.0927
H 0.0690 0.1730 2.1495
H 3.6890 -0.8807 1.7223
C -1.1941 0.9602 -0.0424
H 2.3818 -1.8200 2.4845
C -1.0544 -1.3689 -0.6267
O -3.6804 1.4857 -3.2547
SMILES: O=[N+]([O-])c1ccc(C[C@@H](CO)CF)cc1

31
C13H13NO4
C -0.9788 1.2851 0.6153
H 1.3684 3.0485 1.7987
H 2.0164 0.2466 -1.9495
H 0.0699 -0.9929 1.6555
N -1.9937 -4.1233 -0.9998
C 0.3923 3.3594 0.1536
C -1.7413 -2.7408 -0.5789
C 2.2016 0.3753 -0.8977
H -0.3598 -3.3382 0.9378
C 0.1833 1.8834 -0.1992
H 1.2161 3.7571 -0.4463
C -1.2731 -0.1327 0.2197
C 3.2751 -0.1788 -0.1258
H -0.0714 1.8361 -1.2617
H -3.0920 -1.9414 -2.0284
C -2.4046 -1.7124 -1.2295
H -2.6755 0.4064 -1.3136
H -1.8615 1.9076 0.4600
C -0.8524 -2.5072 0.4585
C -2.1615 -0.4087 -0.8208
C 3.0821 0.2436 1.1441
O -2.7704 -4.3013 -1.9271
H 3.6152 0.0941 2.0642
O -1.4118 -5.0148 -0.3990
H -0.5094 3.9176 -0.0958
H -0.7270 1.3394 1.6733
O 1.9633 1.0226 1.2230
C 1.4349 1.0928 -0.0406
O 0.6137 3.5800 1.5320
C -0.6235 -1.1959 0.8502
H 4.0754 -0.8074 -0.4721
SMILES: O=[N+]([O-])c1ccc(C[C@@H](CO)c2ccco2)cc1

15
C4H8BrClO
H 2.3194 -0.6117 -0.6130
H -0.6900 2.3587 1.1065
C -1.5619 0.9148 0.1705
C 1.5982 -1.3290 -0.2338
H -0.2952 -1.4034 0.7519
H 2.0859 -2.0013 0.4643
C 0.4143 -0.6445 0.4114
C -0.3447 0.3016 -0.4951
H 0.7593 -0.1025 1.2926
Br 0.8290 1.7686 -1.0768
H -2.2273 0.1022 0.4662
O -1.2540 1.6191 1.3520
H -2.0903 1.5470 -0.5460
H -0.6343 -0.1905 -1.4207
Cl 1.0918 -2.3292 -1.6299
SMILES: OC[C@@H](Br)CCCl

25
C10H13BrO
C -1.0817 -1.1115 0.7284
H -1.4694 1.4395 -2.5033
C 1.1480 -0.2904 1.5780
O -1.3990 3.2642 -1.6732
C 0.4225 -1.0928 0.6987
C 3.2200 -0.9962 0.5690
H 3.0847 0.3866 2.2039
H -2.7858 -0.3504 -0.3616
H 0.6191 0.3015 2.3139
H 3.0305 -2.3976 -1.0469
C -1.6970 -0.2815 -0.4010
H -1.4367 -0.7346 1.6873
C -1.8385 1.9294 -1.6010
H -1.3790 -0.7005 -1.3612
C -1.2857 1.1757 -0.4091
H -0.2053 1.2911 -0.3576
C 2.5064 -1.8025 -0.3123
H 0.5699 -2.4826 -0.9308
H -1.4389 -2.1379 0.6326
Br -1.9301 2.0731 1.2209
H 4.2989 -0.9605 0.5200
C 1.1194 -1.8483 -0.2459
H -1.6787 3.7035 -0.8647
H -2.9310 1.8636 -1.5986
C 2.5374 -0.2409 1.5147
SMILES: OC[C@@H](Br)CCc1ccccc1